# Conformers, computed (gas phase, atoms numbered as in the SMILES, hydrogens last, machine-learned potential, ±0.1 kcal/mol)

## NCOCC[C@@H]1CC[C@@H](NCNO)[C@H](Nc2ccncn2)C1

conformer: shape, relative energy (kcal/mol)
1: H23-N1-C2-O3 -55°; N1-C2-O3-C4 -70°; C2-O3-C4-C5 -171°; O3-C4-C5-C6 -172°; C4-C5-C6-C7 -61°; C5 on C6 equatorial; N10 on C9 equatorial; N15 on C14 equatorial; hydrogen bond N15-H···O13 2.07 Å, 0.00
2: H23-N1-C2-O3 56°; N1-C2-O3-C4 -174°; C2-O3-C4-C5 -72°; O3-C4-C5-C6 -60°; C4-C5-C6-C7 -159°; C5 on C6 equatorial; N10 on C9 equatorial; N15 on C14 equatorial; hydrogen bond N15-H···O13 2.20 Å, 1.67
3: H23-N1-C2-O3 55°; N1-C2-O3-C4 72°; C2-O3-C4-C5 176°; O3-C4-C5-C6 -58°; C4-C5-C6-C7 83°; C5 on C6 equatorial; N10 on C9 equatorial; N15 on C14 equatorial, 4.17
4: H23-N1-C2-O3 -55°; N1-C2-O3-C4 -70°; C2-O3-C4-C5 -175°; O3-C4-C5-C6 72°; C4-C5-C6-C7 -74°; C5 on C6 equatorial; N10 on C9 equatorial; N15 on C14 equatorial, 5.36
5: H23-N1-C2-O3 60°; N1-C2-O3-C4 174°; C2-O3-C4-C5 75°; O3-C4-C5-C6 54°; C4-C5-C6-C7 44°; C5 on C6 equatorial; N10 on C9 equatorial; N15 on C14 equatorial; hydrogen bond O13-H···N21 1.99 Å; hydrogen bond N15-H···N10 2.23 Å, 6.01

## NCOCC[C@@H]1CC[C@H](NCNO)[C@H](Nc2ccncn2)C1

1: H23-N1-C2-O3 53°; N1-C2-O3-C4 75°; C2-O3-C4-C5 74°; O3-C4-C5-C6 56°; C4-C5-C6-C7 47°; C5 on C6 equatorial; N10 on C9 axial; N15 on C14 equatorial, 0.00
2: H23-N1-C2-O3 60°; N1-C2-O3-C4 -179°; C2-O3-C4-C5 -178°; O3-C4-C5-C6 78°; C4-C5-C6-C7 67°; C5 on C6 equatorial; N10 on C9 axial; N15 on C14 equatorial; hydrogen bond O13-H···N10 2.13 Å, 3.64

## NCOCCS(=O)(=O)CO[C@@H]1[C@@H](O)[C@@H]([N+](=O)[O-])C[C@@H](Cl)O[C@H]1F

1: H24-N1-C2-O3 66°; N1-C2-O3-C4 -85°; C2-O3-C4-C5 -84°; O3-C4-C5-S6 -59°; C4-C5-S6-O7 -163°; hydrogen bond O13-H···O16 2.25 Å, 0.00
2: H24-N1-C2-O3 -63°; N1-C2-O3-C4 -178°; C2-O3-C4-C5 -179°; O3-C4-C5-S6 69°; C4-C5-S6-O7 44°; hydrogen bond O13-H···O17 2.11 Å, 1.37
3: H24-N1-C2-O3 59°; N1-C2-O3-C4 162°; C2-O3-C4-C5 -71°; O3-C4-C5-S6 -46°; C4-C5-S6-O7 -50°; hydrogen bond O13-H···O7 2.04 Å, 2.56

## NCOCCS(=O)(=O)CO[C@@H]1[C@@H](O)[C@H]([N+](=O)[O-])C[C@@H](Cl)O[C@H]1F

1: H24-N1-C2-O3 -98°; N1-C2-O3-C4 -74°; C2-O3-C4-C5 163°; O3-C4-C5-S6 -90°; C4-C5-S6-O7 171°; hydrogen bond O13-H···O7 1.91 Å, 0.00
2: H24-N1-C2-O3 58°; N1-C2-O3-C4 71°; C2-O3-C4-C5 -180°; O3-C4-C5-S6 -98°; C4-C5-S6-O7 -171°; hydrogen bond O13-H···O3 1.76 Å, 1.15
3: H24-N1-C2-O3 77°; N1-C2-O3-C4 59°; C2-O3-C4-C5 -105°; O3-C4-C5-S6 170°; C4-C5-S6-O7 73°, 3.86
4: H24-N1-C2-O3 -64°; N1-C2-O3-C4 79°; C2-O3-C4-C5 -174°; O3-C4-C5-S6 62°; C4-C5-S6-O7 -75°, 6.32